**Bond strengths of CC(=O)ON=CF, computed (isolated molecules, 298.15 K, ±1.8 kJ/mol)**

| bond | radicals formed | bond dissociation enthalpy (kJ/mol) |
| --- | --- | --- |
| C-C | methyl radical, [CH3] + O=[C]ON=CF | 392 |
| C-O | acetyl radical, C[C]=O + [O]N=CF | 320 |
| N-O | CC([O])=O + [N]=CF | 222 |
| C-F | [CH]=NOC(C)=O + fluorine atom, [F] | 498 |
| C-H | [CH2]C(=O)ON=CF + hydrogen atom, [H] | 412 |
| C-H | CC(=O)ON=[C]F + hydrogen atom, [H] | 463 |